**Heats of reaction (calculated, gas phase, 298.15 K, from a machine-learned potential, ±3 kJ/mol)**

| reaction | heat of reaction (kJ/mol) |
| --- | --- |
| SCSCc1ccccc1 + nitric acid, O[N+](=O)[O-] ⇌ O=[N+]([O-])c1ccc(CSCS)cc1 + water, O | -127 |